# Heats of reaction (calculated, gas phase, 298.15 K, ±0.9 kcal/mol)

reaction: type | heat of reaction (kcal/mol) | Gibbs energy of reaction (kcal/mol)
CC(C)C1CC(C(N)=O)CCC1N(C)C + ClCl (chlorine) = CC(C)C1(Cl)CC(C(N)=O)CCC1N(C)C + Cl (hydrogen chloride): chlorination of a saturated carbon | -32.3 | -31.1
CC(C)C1CC(C(N)=O)CCC1N(C)C + ClCl (chlorine) = CC(C)C1CC(C(N)=O)CCC1(Cl)N(C)C + Cl (hydrogen chloride): chlorination of a saturated carbon | -32.1 | -30.8
C=Cc1cc(CC)nc(C2CC2)c1 + C=CC=C (1,3-butadiene) = CCc1cc(C2CC=CCC2)cc(C2CC2)n1: Diels-Alder reaction with 1,3-butadiene | -38.0 | -22.9
C=Cc1cc(CC)nc(C2CC2)c1 + O[N+](=O)[O-] (nitric acid) = C=Cc1cc(CC)nc(C2CC2)c1[N+](=O)[O-] + O (water): nitration of the aromatic ring with nitric acid | -24.7 | -23.3
NC(=O)C1CN(C=O)CCO1 + C (methane) = CC1CN(C=O)CCO1 + NC=O (formamide): exchange of groups with methane | 7.8 | 5.5
NC(=O)C1CN(C=O)CCO1 + OO (hydrogen peroxide) = NC(=O)C1CN(C(=O)O)CCO1 + O (water): oxidation of the C(=O)-H group with hydrogen peroxide | -81.9 | -80.7
OC(c1cc[nH]c1)c1nnco1 + C (methane) = Cc1cc[nH]c1 + OCc1nnco1: exchange of groups with methane | 5.7 | 2.8
OC(c1cc[nH]c1)c1nnco1 + O[N+](=O)[O-] (nitric acid) = O=[N+]([O-])c1c[nH]cc1C(O)c1nnco1 + O (water): nitration of the aromatic ring with nitric acid | -31.2 | -28.5